# Calculated proton affinities (gas phase, 298.15 K, from a machine-learned potential, ±2 kJ/mol)

## CC(S)Cc1ccccc1

ion formed: atom; proton affinity (kJ/mol)
CC([SH2+])Cc1ccccc1: S; 830.1

## Brc1cc(C2CC2)on1

Brc1cc(C2CC2)o[nH+]1: N; 871.1